**Deprotonation enthalpies (calculated, isolated molecules, 298.15 K, ±0.02 eV)**

N#Cc1ccc(CC(=O)C=[N+]=[N-])cc1

{"ion_formed": "N#Cc1ccc([CH-]C(=O)C=[N+]=[N-])cc1", "atom": "C", "deprotonation_enthalpy_ev": 14.466}

CC(C)N1CCOC(C=O)C1

{"ion_formed": "CC(C)N1CCO[C-](C=O)C1", "atom": "C", "deprotonation_enthalpy_ev": 15.737}